# Conformers, calculated (gas phase, atoms numbered as in the SMILES, hydrogens last, ±0.004 eV)

## OCc1nn[nH]n1

conformer	shape	ΔE (eV)
1	H8-O1-C2-C3 46°; O1-C2-C3-N4 -41°	0.000
2	H8-O1-C2-C3 -42°; O1-C2-C3-N4 -157°	0.025
3	H8-O1-C2-C3 -179°; O1-C2-C3-N4 93°	0.086

## O=C(O)C/C(=C/CCl)C1CC1

conformer	shape	ΔE (eV)
1	O1-C2-O3-H12 0°; O1-C2-C4-C5 -5°; C2-C4-C5-C6 114°; C5-C6-C7-Cl8 -111°; C4-C5-C9-C10 -62°	0.000
2	O1-C2-O3-H12 0°; O1-C2-C4-C5 98°; C2-C4-C5-C6 116°; C5-C6-C7-Cl8 -110°; C4-C5-C9-C10 -64°	0.045
3	O1-C2-O3-H12 1°; O1-C2-C4-C5 12°; C2-C4-C5-C6 -99°; C5-C6-C7-Cl8 -109°; C4-C5-C9-C10 -64°	0.057

## CC(C)(C)C1=CCC[C@H]1C(F)(F)F

conformer	shape	ΔE (eV)
1	C1-C2-C5-C6 150°; C8-C9-C10-F11 -177°	0.000
2	C1-C2-C5-C6 5°; C8-C9-C10-F11 -51°	0.033
3	C1-C2-C5-C6 8°; C8-C9-C10-F11 68°	0.035

## O=C(Cl)CF

conformer	shape	ΔE (eV)
1	O1-C2-C4-F5 -1°	0.000
2	O1-C2-C4-F5 -180°	0.058

## CN(C)[C@H]1CNCCc2ccccc21

conformer	shape	ΔE (eV)
1	C1-N2-C4-C5 -177°	0.000
2	C1-N2-C4-C5 81°	0.142
3	C1-N2-C4-C5 81°	0.172
4	C1-N2-C4-C5 45°	0.182
5	C1-N2-C4-C5 47°	0.238

## CO[C@H]1N[C@H]1c1ccc(C#N)cc1

conformer	shape	ΔE (eV)
1	C1-O2-C3-N4 75°; N4-C5-C6-C7 10°	0.000
2	C1-O2-C3-N4 -155°; N4-C5-C6-C7 16°	0.009
3	C1-O2-C3-N4 -159°; N4-C5-C6-C7 25°	0.079
4	C1-O2-C3-N4 84°; N4-C5-C6-C7 30°	0.124
5	C1-O2-C3-N4 83°; N4-C5-C6-C7 -56°	0.146